# Bond dissociation enthalpy by substituent (computed, gas phase, 298.15 K, machine-learned potential, ±1.8 kJ/mol)

substituent	molecule	product	bond dissociation enthalpy (kJ/mol)
cyclopropyl	COC(=O)CN(C)C(=O)CC1CC1	[CH2]N(CC(=O)OC)C(=O)CC1CC1 + [H]	390.7
ethyl	CCCC(=O)N(C)CC(=O)OC	[CH2]N(CC(=O)OC)C(=O)CCC + [H]	390.7
methyl	CCC(=O)N(C)CC(=O)OC	[CH2]N(CC(=O)OC)C(=O)CC + [H]	390.8
H	COC(=O)CN(C)C(C)=O	[CH2]N(CC(=O)OC)C(C)=O + [H]	390.8
isopropyl	COC(=O)CN(C)C(=O)CC(C)C	[CH2]N(CC(=O)OC)C(=O)CC(C)C + [H]	390.8
tert-butyl	COC(=O)CN(C)C(=O)CC(C)(C)C	[CH2]N(CC(=O)OC)C(=O)CC(C)(C)C + [H]	391.1
propargyl	C#CCCC(=O)N(C)CC(=O)OC	C#CCCC(=O)N([CH2])CC(=O)OC + [H]	391.8
amino	COC(=O)CN(C)C(=O)CN	[CH2]N(CC(=O)OC)C(=O)CN + [H]	391.9
carbamoyl	COC(=O)CN(C)C(=O)CC(N)=O	[CH2]N(CC(=O)OC)C(=O)CC(N)=O + [H]	392.4
methoxycarbonyl	COC(=O)CC(=O)N(C)CC(=O)OC	[CH2]N(CC(=O)OC)C(=O)CC(=O)OC + [H]	392.4
acetyl	COC(=O)CN(C)C(=O)CC(C)=O	[CH2]N(CC(=O)OC)C(=O)CC(C)=O + [H]	392.5
hydroxymethyl	COC(=O)CN(C)C(=O)CCO	[CH2]N(CC(=O)OC)C(=O)CCO + [H]	392.5
acetoxy	COC(=O)CN(C)C(=O)COC(C)=O	[CH2]N(CC(=O)OC)C(=O)COC(C)=O + [H]	392.8
methylthio	COC(=O)CN(C)C(=O)CSC	[CH2]N(CC(=O)OC)C(=O)CSC + [H]	393.1
bromo	COC(=O)CN(C)C(=O)CBr	[CH2]N(CC(=O)OC)C(=O)CBr + [H]	393.4
vinyl	C=CCC(=O)N(C)CC(=O)OC	[CH2]N(CC(=O)OC)C(=O)CC=C + [H]	393.4
ethynyl	C#CCC(=O)N(C)CC(=O)OC	C#CCC(=O)N([CH2])CC(=O)OC + [H]	393.8
mercapto	COC(=O)CN(C)C(=O)CS	[CH2]N(CC(=O)OC)C(=O)CS + [H]	394.1
acetamido	COC(=O)CN(C)C(=O)CNC(C)=O	[CH2]N(CC(=O)OC)C(=O)CNC(C)=O + [H]	394.4
nitro	COC(=O)CN(C)C(=O)C[N+](=O)[O-]	[CH2]N(CC(=O)OC)C(=O)C[N+](=O)[O-] + [H]	394.5
benzyl	COC(=O)CN(C)C(=O)CCc1ccccc1	[CH2]N(CC(=O)OC)C(=O)CCc1ccccc1 + [H]	394.5
dimethylamino	COC(=O)CN(C)C(=O)CN(C)C	[CH2]N(CC(=O)OC)C(=O)CN(C)C + [H]	394.7
phenyl	COC(=O)CN(C)C(=O)Cc1ccccc1	[CH2]N(CC(=O)OC)C(=O)Cc1ccccc1 + [H]	394.7
formyl	COC(=O)CN(C)C(=O)CC=O	[CH2]N(CC(=O)OC)C(=O)CC=O + [H]	395.2
methoxy	COCC(=O)N(C)CC(=O)OC	[CH2]N(CC(=O)OC)C(=O)COC + [H]	395.4
fluoro	COC(=O)CN(C)C(=O)CF	[CH2]N(CC(=O)OC)C(=O)CF + [H]	395.4
carboxy	COC(=O)CN(C)C(=O)CC(=O)O	[CH2]N(CC(=O)OC)C(=O)CC(=O)O + [H]	395.7
chloromethyl	COC(=O)CN(C)C(=O)CCCl	[CH2]N(CC(=O)OC)C(=O)CCCl + [H]	395.8
trifluoromethyl	COC(=O)CN(C)C(=O)CC(F)(F)F	[CH2]N(CC(=O)OC)C(=O)CC(F)(F)F + [H]	397.2
chloro	COC(=O)CN(C)C(=O)CCl	[CH2]N(CC(=O)OC)C(=O)CCl + [H]	397.3
hydroxy	COC(=O)CN(C)C(=O)CO	[CH2]N(CC(=O)OC)C(=O)CO + [H]	397.9
methylsulfonyl	COC(=O)CN(C)C(=O)CS(C)(=O)=O	[CH2]N(CC(=O)OC)C(=O)CS(C)(=O)=O + [H]	398.3
aminomethyl	COC(=O)CN(C)C(=O)CCN	[CH2]N(CC(=O)OC)C(=O)CCN + [H]	399.4
cyano	COC(=O)CN(C)C(=O)CC#N	[CH2]N(CC(=O)OC)C(=O)CC#N + [H]	399.7

substituent	molecule	product	bond dissociation enthalpy (kJ/mol)
trimethylsilyl	CCC=C=C[Si](C)(C)C	CCC=C=[C][Si](C)(C)C + [H]	345.3
4-pyridyl	CCC=C=Cc1ccncc1	CCC=C=[C]c1ccncc1 + [H]	362.5
methyl	CC=C=CCC	C[C]=C=CCC + [H]	365.7
ethyl	CCC=C=CCC	CC[C]=C=CCC + [H]	367.9
methylthio	CCC=C=CSC	CCC=C=[C]SC + [H]	372.2
H	C=C=CCC	[CH]=C=CCC + [H]	376.6
fluoromethyl	CCC=C=CCF	CCC=C=[C]CF + [H]	380.2
chloro	CCC=C=CCl	CCC=C=[C]Cl + [H]	396.9

substituent	molecule	product	bond dissociation enthalpy (kJ/mol)
2-furyl	N#CCC(N)c1ccco1	N#CC[CH]c1ccco1 + [NH2]	303.7
2-thienyl	N#CCC(N)c1cccs1	N#CC[CH]c1cccs1 + [NH2]	310.0
cyano	N#CCC(N)C#N	N#C[CH]CC#N + [NH2]	333.4
H	N#CCCN	[CH2]CC#N + [NH2]	365.9
methyl	CC(N)CC#N	C[CH]CC#N + [NH2]	368.6
fluoromethyl	N#CCC(N)CF	N#CC[CH]CF + [NH2]	371.8
methoxymethyl	COCC(N)CC#N	COC[CH]CC#N + [NH2]	373.2
hydroxymethyl	N#CCC(N)CO	N#CC[CH]CO + [NH2]	377.7